Reaction energies (calculated, gas phase, 298.15 K, ±3 kJ/mol)

reaction: type | heat of reaction (kJ/mol) | ΔG (kJ/mol) | log10 K
- C=CC(F)SC=CC(C)(C)C + C ⇌ C=CC(F)SC=CC + CC(C)C: exchange of groups with methane | 19 | 9 | -1.6
- COCC1C=C(Br)C1 + ClCl ⇌ COCC1C=C(Br)C1Cl + Cl: chlorination of a saturated carbon | -123 | -121 | 21.2
- CC(O[N+](=O)[O-])c1ccc(N)cc1 + O ⇌ CC(O)c1ccc(N)cc1 + O[N+](=O)[O-]: hydrolysis of the nitrate | 26 | 19 | -3.3